Conformers of CC(C)[C@H]1Cc2cc(C(=O)CN3CCN(C(=O)O)C3)ccc2S1 (calculated, gas phase, atoms numbered as in the SMILES, hydrogens last, ±0.4 kJ/mol)

conformer: shape, relative energy (kJ/mol)
1: C1-C2-C4-C5 60°; C7-C8-C9-O10 -179°; C8-C9-C11-N12 65°; C9-C11-N12-C13 -179°; C14-N15-C16-O17 -2°, 0.00
2: C1-C2-C4-C5 -52°; C7-C8-C9-O10 0°; C8-C9-C11-N12 -64°; C9-C11-N12-C13 179°; C14-N15-C16-O17 3°, 0.86
3: C1-C2-C4-C5 60°; C7-C8-C9-O10 -179°; C8-C9-C11-N12 180°; C9-C11-N12-C13 63°; C14-N15-C16-O17 176°, 2.91
4: C1-C2-C4-C5 -177°; C7-C8-C9-O10 2°; C8-C9-C11-N12 -65°; C9-C11-N12-C13 177°; C14-N15-C16-O17 -6°, 2.99
5: C1-C2-C4-C5 60°; C7-C8-C9-O10 0°; C8-C9-C11-N12 -175°; C9-C11-N12-C13 -73°; C14-N15-C16-O17 -7°, 4.60